Computed geometry (gas phase, Å, at the energy minimum):

**C=C[C@@]1(P(C)C)S[C@@](F)([C@@](C)(C=O)Cc2ccncc2)[C@@H]1NC, C17H24FN2OPS**

Rotational constants (GHz): 0.508, 0.123, 0.114

47
C=C[C@@]1(P(C)C)S[C@@](F)([C@@](C)(C=O)Cc2ccncc2)[C@@H]1NC
C -2.2622 1.7686 -2.7777
C -2.5009 1.5472 -1.4850
C -2.0830 0.3506 -0.7075
P -3.4906 -0.7969 -0.2298
C -4.8744 0.3805 0.0771
C -3.9887 -1.3537 -1.9040
S -0.7709 -0.6982 -1.4864
C -0.1274 -0.4823 0.1999
F -0.4546 -1.5860 0.9812
C 1.3739 -0.2223 0.3800
C 1.8758 0.9210 -0.4871
C 1.5722 0.1119 1.8579
O 2.0430 1.1508 2.2484
C 2.1182 -1.5424 0.0580
C 3.6133 -1.4352 0.1586
C 4.4070 -1.2120 -0.9629
C 5.7843 -1.1074 -0.8147
N 6.4158 -1.2074 0.3573
C 5.6509 -1.4230 1.4300
C 4.2678 -1.5446 1.3828
C -1.1160 0.6533 0.4965
N -1.5605 0.6777 1.8523
C -2.1666 1.9254 2.2851
H -1.6963 1.0650 -3.3740
H -2.6154 2.6674 -3.2617
H -3.0631 2.2828 -0.9176
H -5.0760 1.0338 -0.7713
H -5.7653 -0.2146 0.2786
H -4.6769 0.9839 0.9622
H -4.9339 -1.8886 -1.8116
H -3.2462 -2.0423 -2.3019
H -4.1192 -0.5166 -2.5917
H 2.9270 1.1034 -0.2766
H 1.3443 1.8465 -0.2791
H 1.7573 0.6790 -1.5417
H 1.2604 -0.6749 2.5641
H 1.7614 -2.3234 0.7284
H 1.8417 -1.8363 -0.9579
H 3.9610 -1.1232 -1.9448
H 6.4127 -0.9364 -1.6795
H 6.1710 -1.5067 2.3755
H 3.7154 -1.7300 2.2946
H -0.6251 1.6034 0.2817
H -2.1275 -0.1318 2.0667
H -1.4209 2.7181 2.2313
H -2.4775 1.8292 3.3226
H -3.0354 2.2367 1.6935

**C=C[C@@]1(P(C)C)S[C@@](F)([C@](C)(C=O)Cc2ccncc2)[C@@H]1NC, C17H24FN2OPS**

Rotational constants (GHz): 0.447, 0.135, 0.122

47
C=C[C@@]1(P(C)C)S[C@@](F)([C@](C)(C=O)Cc2ccncc2)[C@@H]1NC
C -0.2387 -3.3658 1.3168
C 0.7033 -2.4427 1.5093
C 1.3489 -1.6154 0.4563
P 3.1169 -2.1171 0.0639
C 2.7874 -3.7807 -0.6345
C 3.7443 -2.6246 1.7163
S 0.4363 -1.4833 -1.1420
C 0.7438 0.2630 -0.7549
F 1.8294 0.7497 -1.4814
C -0.4370 1.2150 -1.0337
C -0.8822 1.0111 -2.4850
C 0.0914 2.6422 -0.9257
O -0.1025 3.3709 0.0167
C -1.5693 0.9740 -0.0195
C -2.8955 1.5549 -0.4273
C -3.2261 2.8860 -0.1822
C -4.4641 3.3639 -0.5957
N -5.3811 2.6227 -1.2229
C -5.0620 1.3454 -1.4459
C -3.8521 0.7744 -1.0719
C 1.2118 -0.0839 0.6929
N 2.3782 0.5425 1.2334
C 2.1729 1.8071 1.9298
H -0.6368 -3.5672 0.3309
H -0.6417 -3.9301 2.1451
H 1.0758 -2.2576 2.5122
H 2.3310 -3.6901 -1.6187
H 2.1464 -4.3797 0.0142
H 3.7449 -4.2880 -0.7518
H 3.7551 -1.7589 2.3765
H 3.1557 -3.4246 2.1649
H 4.7696 -2.9730 1.5904
H -1.6317 1.7490 -2.7679
H -1.3245 0.0225 -2.6086
H -0.0317 1.0984 -3.1594
H 0.6779 2.9873 -1.7920
H -1.2716 1.4053 0.9360
H -1.6797 -0.1041 0.1104
H -2.5317 3.5407 0.3240
H -4.7348 4.3956 -0.4109
H -5.8136 0.7486 -1.9469
H -3.6624 -0.2712 -1.2774
H 0.3808 0.0798 1.3792
H 3.0937 0.6222 0.5231
H 1.4471 1.6553 2.7283
H 3.1126 2.1083 2.3878
H 1.8155 2.6221 1.2978

**C=C[C@@]1(P(C)C)S[C@@](F)([C@](C)(C=O)Cc2ccncc2)[C@H]1NC, C17H24FN2OPS**

Rotational constants (GHz): 0.342, 0.178, 0.143

47
C=C[C@@]1(P(C)C)S[C@@](F)([C@](C)(C=O)Cc2ccncc2)[C@H]1NC
C 3.1149 1.4105 -1.8900
C 3.0014 1.2200 -0.5754
C 1.7316 1.1807 0.2164
P 1.9128 2.4270 1.5942
C 0.2535 2.4156 2.3687
C 1.7600 3.9717 0.6195
S 0.1953 1.2612 -0.7978
C -0.0494 -0.3205 0.0778
F -1.0107 -0.1829 1.0704
C -0.4369 -1.5342 -0.7694
C -0.7144 -2.7381 0.1247
C 0.6678 -1.8717 -1.7649
O 0.8220 -2.9729 -2.2301
C -1.6464 -1.2138 -1.6964
C -2.9372 -0.8478 -1.0173
C -3.3193 0.4790 -0.8431
C -4.5275 0.7650 -0.2208
N -5.3709 -0.1660 0.2316
C -5.0051 -1.4375 0.0519
C -3.8202 -1.8237 -0.5619
C 1.3498 -0.2564 0.7450
N 2.2441 -1.3385 0.4296
C 3.2331 -1.5969 1.4723
H 4.0882 1.4444 -2.3577
H 2.2455 1.5426 -2.5196
H 3.9021 1.1033 0.0210
H 0.2265 3.2446 3.0764
H 0.0858 1.4955 2.9246
H -0.5436 2.5385 1.6357
H 2.6270 4.0957 -0.0267
H 0.8522 3.9675 0.0122
H 1.7193 4.8167 1.3059
H -0.9116 -3.6083 -0.4982
H -1.5680 -2.5515 0.7698
H 0.1592 -2.9516 0.7376
H 1.2700 -1.0169 -2.1239
H -1.8030 -2.1064 -2.3046
H -1.3595 -0.4085 -2.3782
H -2.6851 1.2877 -1.1818
H -4.8356 1.7932 -0.0806
H -5.6980 -2.1866 0.4136
H -3.5967 -2.8744 -0.6871
H 1.1947 -0.2556 1.8250
H 2.7248 -1.1510 -0.4414
H 3.8256 -0.7160 1.7441
H 2.7247 -1.9532 2.3667
H 3.9072 -2.3796 1.1324

**C=C[C@@]1(S(C)(=O)=O)CCCN1, C7H13NO2S**

Rotational constants (GHz): 1.515, 0.874, 0.760

24
C=C[C@@]1(S(C)(=O)=O)CCCN1
C -0.4964 2.2745 0.0660
C -0.8173 1.1137 -0.5012
C -0.1484 -0.1896 -0.1665
S -1.3466 -1.3009 0.5972
C -1.9511 -0.4103 1.9949
O -0.6149 -2.4388 1.0863
O -2.4212 -1.4868 -0.3345
C 0.4190 -0.8642 -1.4276
C 1.7512 -0.1266 -1.5835
C 2.1509 0.2585 -0.1403
N 0.9897 -0.0318 0.7331
H -0.9914 3.1889 -0.2263
H 0.2657 2.3200 0.8317
H -1.5842 1.0579 -1.2642
H -2.5168 0.4500 1.6540
H -2.5890 -1.1104 2.5291
H -1.1052 -0.1099 2.6071
H 0.5793 -1.9227 -1.2187
H -0.2375 -0.7729 -2.2891
H 2.5027 -0.7436 -2.0703
H 1.6129 0.7698 -2.1858
H 2.3991 1.3165 -0.0784
H 3.0091 -0.3064 0.2174
H 1.1405 -0.9349 1.1698